**Isomers, computed (isolated molecules, 298.15 K)**

**C9H16N2S (±0.2 kcal/mol)**

| isomer | enthalpy above the lowest of these (kcal/mol) |
| --- | --- |
| C1C[C@@H]2[C@@H]3SCNC[C@@H]3N[C@H]2C1 | 15.6 |
| C1C[C@@H]2[C@H]3SCNC[C@@H]3N[C@H]2C1 | 13.2 |
| C1C[C@@H]2[C@H]3SCNC[C@@H]3N[C@@H]2C1 | 0.0 |
| C1C[C@@H]2[C@@H]3SCNC[C@H]3N[C@H]2C1 | 18.3 |

**C2H4O4S (±0.3 kcal/mol)**

| isomer | enthalpy above the lowest of these (kcal/mol) |
| --- | --- |
| C=COS(=O)(=O)O | 10.4 |
| CS(=O)(=O)/C=[O+]\[O-] | 114.5 |
| O=CCS(=O)(=O)O | 0.0 |

**C11H15NO (±0.2 kcal/mol)**

| isomer | enthalpy above the lowest of these (kcal/mol) |
| --- | --- |
| COC/C(C)=C\c1ccc(N)cc1 | 0.2 |
| COC/C(C)=C/c1ccc(N)cc1 | 0.0 |

**C17H23N3O2S (±0.3 kcal/mol)**

| isomer | enthalpy above the lowest of these (kcal/mol) |
| --- | --- |
| O=C(Oc1ccccc1)[C@@H]1CC[C@@H](/C=N\[C@H]2CCSCN2)CN1 | 4.5 |
| O=C(Oc1ccccc1)[C@@H]1CC[C@@H](/C=N/[C@H]2CCSCN2)CN1 | 0.6 |
| O=C(Oc1ccccc1)[C@@H]1CC[C@@H](/C=N/[C@@H]2CCSCN2)CN1 | 0.0 |

**C9H12N2O (±0.5 kcal/mol)**

| isomer | enthalpy above the lowest of these (kcal/mol) |
| --- | --- |
| CNc1c(C)cccc1C(N)=O | 1.5 |
| CC(=O)c1ccnc(C(C)C)n1 | 10.7 |
| CN(CC(N)=O)c1ccccc1 | 8.9 |
| CCC[C@@H](N=O)c1ccncc1 | 68.2 |
| CC(C)/C(=N/O)c1ccncc1 | 51.2 |
| NC[C@@H](C(N)=O)c1ccccc1 | 0.0 |

**C7H9BrO (±0.19 kcal/mol)**

| isomer | enthalpy above the lowest of these (kcal/mol) |
| --- | --- |
| C=CCC(=O)/C=C/CBr | 0.0 |
| C=CCC(=O)/C=C\CBr | 1.3 |